Calculated reaction energies (gas phase, 298.15 K, ±0.7 kcal/mol)

reaction: type | ΔH (kcal/mol) | Gibbs energy of reaction (kcal/mol)
- NCCCCCCF + ClCl (chlorine) = NCCC(Cl)CCCF + Cl (hydrogen chloride): chlorination of a saturated carbon | -32.3 | -30.3
- NCCCCCCF + C (methane) = CCCCCN + CCF: exchange of groups with methane | 2.1 | 0.4
- NCCCCCCF + ClCl (chlorine) = NCCCCC(Cl)CF + Cl (hydrogen chloride): chlorination of a saturated carbon | -30.2 | -29.1
- NCCCCCCF + C (methane) = CCCCF + CCCN: exchange of groups with methane | 2.3 | 0.6
- C=C(C=Cc1ccc(F)cc1)OC(F)(F)F + ClCl (chlorine) = C=C(C=Cc1ccc(F)c(Cl)c1)OC(F)(F)F + Cl (hydrogen chloride): chlorination of the aromatic ring | -26.6 | -25.8
- C=C(C=Cc1ccc(F)cc1)OC(F)(F)F + O (water) = C=C(CC(O)c1ccc(F)cc1)OC(F)(F)F: addition of water to the C=C bond | -5.5 | 6.2
- C=C(C=Cc1ccc(F)cc1)OC(F)(F)F + BrBr (bromine) = Fc1ccc(C=CC(Br)(CBr)OC(F)(F)F)cc1: addition of bromine to the C=C bond | -19.1 | -7.2
- C=C(C=Cc1ccc(F)cc1)OC(F)(F)F + C=C (ethylene) = Fc1ccc(C2C=C(OC(F)(F)F)CCC2)cc1: Diels-Alder reaction with ethylene | -38.4 | -24.3